Vibrations (calculated, gas phase, harmonic)

NC(=O)[C@H]1C[C@H]2CC[C@H](Oc3ncon3)[C@]2(N)N1, C10H15N5O3:

Frequencies (harmonic, cm-1): 35, 40, 52, 66, 97, 139, 168, 179, 192, 235, 275, 279, 286, 316, 332, 381, 386, 421, 456, 539, 580, 589, 592, 608, 636, 654, 720, 741, 752, 765, 773, 800, 849, 877, 898, 913, 919, 931, 953, 969, 973, 990, 1010, 1026, 1050, 1084, 1085, 1102, 1117, 1137, 1160, 1168, 1183, 1204, 1229, 1249, 1276, 1288, 1309, 1313, 1319, 1327, 1334, 1348, 1377, 1396, 1417, 1421, 1437, 1471, 1479, 1504, 1507, 1560, 1622, 1628, 1684, 1758, 3023, 3024, 3054, 3072, 3079, 3089, 3118, 3123, 3137, 3274, 3483, 3538, 3557, 3610, 3751
Zero-point energy: 169.9 kcal/mol
Entropy at 298.15 K (vibrations below 60 cm^-1 counted as 60): 528.9 J/(mol K)
Rotational constants (GHz): 0.615, 0.332, 0.254

NC(=O)[C@H]1C[C@H]2CC[C@@H](Oc3ncon3)[C@@]2(N)N1, C10H15N5O3:

Frequencies (harmonic, cm-1): 46, 53, 65, 82, 86, 135, 175, 224, 242, 260, 278, 303, 328, 371, 382, 407, 417, 432, 484, 527, 554, 571, 608, 612, 631, 648, 655, 736, 756, 766, 775, 824, 840, 854, 895, 901, 915, 925, 955, 969, 977, 992, 1003, 1023, 1063, 1069, 1079, 1098, 1115, 1124, 1155, 1172, 1177, 1190, 1233, 1255, 1264, 1304, 1316, 1321, 1332, 1341, 1347, 1356, 1370, 1380, 1387, 1398, 1405, 1453, 1491, 1500, 1511, 1549, 1596, 1635, 1654, 1756, 3025, 3047, 3057, 3064, 3071, 3097, 3110, 3128, 3136, 3271, 3490, 3559, 3584, 3587, 3728
Zero-point energy: 170.2 kcal/mol
Entropy at 298.15 K (vibrations below 60 cm^-1 counted as 60): 517.8 J/(mol K)
Rotational constants (GHz): 0.554, 0.422, 0.296

NC(=O)[C@H]1C[C@@H]2CC[C@H]2[C@H]2CCS[C@]2(S(=O)(=O)c2ccccc2)C1, C18H23NO3S2:

Frequencies (harmonic, cm-1): 23, 29, 46, 73, 76, 94, 101, 123, 134, 182, 194, 204, 213, 228, 229, 254, 264, 273, 276, 303, 312, 323, 353, 378, 412, 416, 424, 439, 483, 514, 528, 552, 567, 577, 608, 621, 625, 654, 676, 702, 720, 730, 762, 770, 776, 807, 822, 831, 858, 861, 883, 918, 938, 947, 950, 955, 988, 995, 1008, 1014, 1016, 1024, 1045, 1048, 1058, 1084, 1092, 1100, 1106, 1113, 1117, 1139, 1171, 1172, 1177, 1191, 1197, 1199, 1205, 1241, 1249, 1254, 1259, 1272, 1276, 1278, 1305, 1317, 1320, 1326, 1335, 1343, 1344, 1356, 1374, 1386, 1391, 1418, 1426, 1446, 1479, 1482, 1490, 1491, 1502, 1509, 1514, 1515, 1628, 1630, 1635, 1767, 2989, 3020, 3032, 3045, 3054, 3057, 3064, 3076, 3082, 3092, 3102, 3115, 3127, 3130, 3142, 3147, 3187, 3198, 3206, 3214, 3225, 3601, 3739
Zero-point energy: 245.1 kcal/mol
Entropy at 298.15 K (vibrations below 60 cm^-1 counted as 60): 637.0 J/(mol K)
Rotational constants (GHz): 0.271, 0.200, 0.164

NC(=O)[C@H]1C[C@@H]2CCC[C@H]2[C@@H](CN[C@H]2NC[C@@H]3NCC[C@@H]3O2)C1, C17H30N4O2:

Frequencies (harmonic, cm-1): 15, 26, 32, 45, 53, 72, 78, 106, 116, 132, 145, 154, 164, 179, 222, 251, 255, 276, 318, 340, 347, 365, 389, 414, 446, 454, 491, 520, 543, 560, 579, 596, 610, 622, 637, 665, 689, 741, 745, 769, 816, 829, 830, 838, 855, 860, 882, 891, 898, 912, 919, 932, 934, 944, 968, 975, 979, 989, 1025, 1037, 1043, 1050, 1068, 1071, 1084, 1094, 1105, 1112, 1116, 1125, 1127, 1138, 1153, 1165, 1169, 1186, 1199, 1205, 1224, 1228, 1239, 1249, 1250, 1275, 1291, 1299, 1299, 1305, 1306, 1319, 1323, 1326, 1335, 1340, 1342, 1356, 1358, 1360, 1371, 1372, 1374, 1378, 1386, 1391, 1398, 1398, 1402, 1404, 1424, 1446, 1482, 1484, 1488, 1492, 1497, 1500, 1510, 1510, 1520, 1522, 1526, 1624, 1756, 2927, 2979, 2982, 2988, 3007, 3008, 3033, 3035, 3043, 3048, 3051, 3053, 3058, 3060, 3061, 3066, 3070, 3087, 3091, 3093, 3095, 3098, 3109, 3114, 3125, 3524, 3540, 3570, 3612, 3753
Zero-point energy: 299.7 kcal/mol
Entropy at 298.15 K (vibrations below 60 cm^-1 counted as 60): 646.1 J/(mol K)
Rotational constants (GHz): 0.430, 0.123, 0.101